Enthalpies of isomers (calculated, gas phase, 298.15 K)

C6H11NO3S (±0.5 kcal/mol):

isomer	ΔH relative to the lowest isomer listed (kcal/mol)
N[C@]1(O)CC[C@H](C(=O)O)[C@H]1S	0.0
CC(=O)CC[C@H](N=O)[S@@](C)=O	91.7
CSCNC(=O)OCC(C)=O	11.7
NS(=O)(=O)[C@H]1C[C@@H]2OCC[C@H]12	44.1
C=CCN(C=O)CS(C)(=O)=O	40.5
C=CO[C@H](/C=C\N)S(C)(=O)=O	60.9
CC(=O)CN(C=O)C[S@](C)=O	37.5
C=CCC(=O)NCS(C)(=O)=O	32.0
CC(=O)OCSC(=O)CCN	15.9
CSN1CCO[C@H](C(=O)O)C1	32.0
CC(=O)NCC(=O)SCCO	11.6
C/N=C(/C[S@](C)=O)C(=O)OC	51.4

C12H9N7O3 (±0.9 kcal/mol):

isomer	ΔH relative to the lowest isomer listed (kcal/mol)
CNC#CCN(c1nnno1)c1nccc(C(=O)O)c1C#N	25.3
Cc1c(C(=O)Cc2cnn[nH]2)ccc2nnc([N+](=O)[O-])nc12	42.3
O=C(Nc1ccccn1)c1cnncc1COc1nnno1	0.0

C5H6ClNO2 (±0.4 kcal/mol):

isomer	ΔH relative to the lowest isomer listed (kcal/mol)
N#C[C@H](CCCl)C(=O)O	3.3
N#CC[C@H](CCl)C(=O)O	0.0
COC(=O)[C@H](C#N)CCl	15.6
CC(=O)OC[C@H](Cl)C#N	13.2
C#C[C@H](Cl)CC[N+](=O)[O-]	111.6

C7H17N3O2 (±0.2 kcal/mol):

isomer	ΔH relative to the lowest isomer listed (kcal/mol)
NC[C@]1(CCO)NCC[C@H](O)N1	0.0
NC[C@]1(CCO)NCC[C@@H](O)N1	2.1

C12H10O2S2 (±0.3 kcal/mol):

isomer	ΔH relative to the lowest isomer listed (kcal/mol)
O=C(/C=C\c1cccs1)OCc1cccs1	4.2
O=C(/C=C/c1cccs1)OCc1cccs1	0.0

C13H15F2NO (±0.3 kcal/mol):

isomer	ΔH relative to the lowest isomer listed (kcal/mol)
C=C[C@H](OC/C=C/c1ccc(N)cc1)C(F)F	0.0
C=C[C@H](OC/C=C\c1ccc(N)cc1)C(F)F	1.3

C7H12O2 (±0.4 kcal/mol):

isomer	ΔH relative to the lowest isomer listed (kcal/mol)
CC(C)[C@H]1CCOC1=O	8.2
O=C[C@H]1CCC[C@@H](O)C1	19.6
CC(C)(C)[C@H]1COC1=O	20.6
C=CCC1(C)OCCO1	42.0
O=C[C@H]1CCC[C@@H]1CO	25.9
CC(=O)[C@H]1CCC[C@H]1O	16.7
CC(C)[C@H]1COC(=O)C1	7.9
CO[C@H]1CC[C@@H](C=O)C1	34.1
O=C[C@H]1CCCC[C@@H]1O	17.8
CO[C@H]1CCC[C@@H]1C=O	35.7
C=C(C)C1(C)OCCO1	40.0
C[C@H]1CCC[C@@H]1C(=O)O	0.0

C8H15NOSi (±0.2 kcal/mol):

isomer	ΔH relative to the lowest isomer listed (kcal/mol)
C[Si](C)(C)/C=C\[C@H](O)CC#N	1.6
C[Si](C)(C)/C=C/[C@H](O)CC#N	0.0